Calculated bonds broken and formed (gas phase, 298.15 K, bond dissociation enthalpies in kcal/mol, from a machine-learned potential, ±0.5 kcal/mol):

O=CCC#CCBr + ClCl -> Cl + O=CCC#CC(Cl)Br; broken H-C in O=CCC#CCBr 88.3, Cl-Cl in ClCl 57.8; formed H-Cl in Cl 103.0, C-Cl in O=CCC#CC(Cl)Br 66.0; ΔH 146.1 - 169.0 = -22.9 kcal/mol